**Computed geometry and vibrations (gas phase, Å, at the energy minimum)**

COC/C(O)=C/C(=O)Cc1ccc(N)cc1, C12H15NO3:

31
C12H15NO3
O 1.06 -0.66 -3.12
C -1.04 2.02 -0.52
H -2.87 1.06 -0.03
C -1.37 0.32 1.29
C 0.48 1.58 -2.35
C 1.19 0.72 -3.36
C -1.17 -2.02 1.88
O -0.81 3.24 -0.52
H -2.33 2.26 1.14
C 1.93 -1.11 -2.10
H -1.52 -3.04 1.77
H 1.72 -0.64 -1.14
H 1.78 -2.19 -2.01
H -2.60 -1.24 0.50
H 2.25 1.02 -3.38
H 2.97 -0.92 -2.37
C 0.31 -0.42 2.88
C -0.42 1.11 -1.45
H 0.38 -3.68 3.12
H -0.64 0.06 -1.43
C -0.31 0.60 2.16
H 0.04 1.62 2.28
H 0.77 0.92 -4.34
C -0.11 -1.74 2.75
C -1.78 -1.00 1.16
O 0.82 2.86 -2.45
H 1.12 -0.18 3.55
C -2.00 1.44 0.50
N 0.46 -2.75 3.52
H 0.28 3.33 -1.77
H 1.40 -2.56 3.82

Harmonic vibrations (cm^-1): 5, 26, 28, 68, 85, 132, 134, 160, 178, 212, 272, 278, 292, 321, 394, 395, 400, 416, 461, 492, 518, 546, 582, 614, 635, 654, 700, 745, 799, 822, 831, 848, 863, 920, 943, 946, 958, 961, 973, 978, 1034, 1043, 1090, 1138, 1147, 1163, 1187, 1190, 1200, 1228, 1235, 1271, 1306, 1311, 1314, 1341, 1359, 1369, 1420, 1463, 1469, 1473, 1477, 1491, 1501, 1519, 1559, 1632, 1653, 1657, 1676, 1696, 3007, 3012, 3049, 3072, 3089, 3113, 3146, 3166, 3166, 3181, 3183, 3200, 3233, 3569, 3672
Zero-point energy: 160.2 kcal/mol
Entropy at 298.15 K (vibrations below 60 cm^-1 counted as 60): 528.5 J/(mol K)
Rotational constants (GHz): 0.740, 0.320, 0.254

COC/C(O)=C\C(=O)Cc1ccc(OC)cc1, C13H16O4:

33
C13H16O4
O -1.74 -0.69 1.87
C 1.09 -1.56 0.39
H -5.44 3.59 0.60
H -4.05 3.39 1.69
H 6.27 0.64 -1.68
C 5.36 0.05 -1.69
H 3.38 -1.42 -2.11
O 4.73 0.28 -0.45
C 2.93 -0.10 0.99
H -3.64 1.61 -1.64
H -2.55 1.57 1.24
H -0.21 -2.65 1.72
C -1.31 -1.09 0.80
H 1.24 -2.46 -1.54
C -2.64 0.45 -0.58
C -3.30 1.13 0.59
O -4.17 2.11 0.06
H -3.85 0.40 1.19
C -4.80 2.86 1.08
C 3.54 -0.35 -0.24
H 1.25 -0.49 2.25
H 3.42 0.56 1.69
C 1.72 -0.70 1.30
H 5.61 -1.00 -1.82
C -1.74 -0.55 -0.49
O -3.00 0.90 -1.79
H -5.39 2.22 1.73
C -0.24 -2.17 0.74
H 4.73 0.37 -2.52
H -1.31 -0.95 -1.40
C 1.71 -1.80 -0.82
C 2.93 -1.21 -1.15
H -0.52 -2.92 -0.01

Harmonic vibrations (cm^-1): 14, 21, 26, 62, 69, 90, 121, 137, 157, 181, 217, 233, 245, 258, 309, 336, 378, 391, 421, 427, 435, 516, 526, 541, 567, 627, 642, 647, 706, 735, 794, 823, 837, 842, 859, 874, 944, 950, 968, 982, 1016, 1028, 1032, 1083, 1104, 1133, 1170, 1183, 1191, 1196, 1208, 1214, 1227, 1233, 1246, 1283, 1285, 1302, 1337, 1345, 1362, 1390, 1454, 1468, 1477, 1479, 1480, 1493, 1501, 1506, 1518, 1520, 1553, 1630, 1660, 1666, 1735, 3014, 3020, 3032, 3056, 3068, 3079, 3088, 3118, 3152, 3157, 3172, 3178, 3197, 3205, 3219, 3695
Zero-point energy: 170.2 kcal/mol
Entropy at 298.15 K (vibrations below 60 cm^-1 counted as 60): 559.1 J/(mol K)
Rotational constants (GHz): 0.886, 0.182, 0.174